# Proton affinities, calculated (gas phase, 298.15 K, ±2 kJ/mol)

## CN=C(CCC#N)C(C)(C)C

ion formed: atom | proton affinity (kJ/mol)
C[NH+]=C(CCC#N)C(C)(C)C: N | 964.4
CN=C(CCC#[NH+])C(C)(C)C: N | 809.9

## CN=C(CCC#N)COC

C[NH+]=C(CCC#N)COC: N | 950.0
CN=C(CCC#[NH+])COC: N | 818.0

## CN=C(CCC#N)c1cccs1

C[NH+]=C(CCC#N)c1cccs1: N | 961.4
CN=C(CCC#[NH+])c1cccs1: N | 818.1

## CN=C(CCC(=O)O)C(=O)O

C[NH+]=C(CCC(=O)O)C(=O)O: N | 924.7
CN=C(CCC(=O)O)C(O)=[OH+]: O | 873.1

## CN=C(CCC(=O)O)C(C)C

C[NH+]=C(CCC(=O)O)C(C)C: N | 992.4

## CN=C(CCC(C)=O)C(C)(C)C

C[NH+]=C(CCC(C)=O)C(C)(C)C: N | 999.2